Isomers, computed (isolated molecules, 298.15 K, ±0.3 kcal/mol)

**C14H18BrNO3**

isomer: ΔH relative to the lowest isomer listed (kcal/mol)
- CC(=O)[C@@]1(C#N)CCO[C@H]2[C@@H](Br)CCC[C@@]21C(C)=O: 1.6
- CC(=O)[C@@]1(C#N)CCO[C@@H]2[C@H](Br)CCC[C@@]21C(C)=O: 0.0
- CC(=O)[C@@]12CCC[C@@H](Br)[C@@H]1OCC[C@]2(C#N)C(C)=O: 1.0
- CC(=O)[C@@]1(C#N)CCO[C@H]2[C@H](Br)CCC[C@@]21C(C)=O: 0.5

**C9H15F2NS**

- C[C@@H]1CN[C@H]2CCSC[C@@]12C(F)F: 1.7
- C[C@@H]1CN[C@@H]2CCSC[C@@]12C(F)F: 3.7
- C[C@@H]1CN[C@@H]2CCSC[C@]12C(F)F: 0.0
- C[C@@H]1CN[C@H]2CCSC[C@]12C(F)F: 3.0

**C7H11NO3**

- CC(=O)N[C@@H]1C[C@@H](C)C(=O)O1: 0.4
- CC(=O)N[C@@H]1C[C@H](C)C(=O)O1: 0.0

**C6H8O4**

- C=C[C@@H](O)O/C=C\C(=O)O: 1.7
- C=C[C@@H](O)O/C=C/C(=O)O: 0.0

**C11H10N2O5**

- C=C(CO/C=C/[N+](=O)[O-])c1ccc([N+](=O)[O-])cc1: 0.0
- C=C(CO/C=C\[N+](=O)[O-])c1ccc([N+](=O)[O-])cc1: 3.9

**C12H23N3O3**

- COC(=O)CO[C@@H]1C[C@@H]2CNCC[C@H]2[C@@H](NN)C1: 4.0
- COC(=O)CO[C@@H]1C[C@H]2CNCC[C@@H]2[C@@H](NN)C1: 0.0
- COC(=O)CO[C@@H]1C[C@@H]2CNCC[C@@H]2[C@H](NN)C1: 2.9
- COC(=O)CO[C@@H]1C[C@@H]2CNCC[C@H]2[C@H](NN)C1: 0.0

**C17H26N2O4**

- COC(=O)[C@@H]1CC[C@H](COc2onc3c2CCC3)[C@@H](N(C)C)C1: 0.2
- COC(=O)[C@@H]1CC[C@@H](COc2onc3c2CCC3)[C@H](N(C)C)C1: 0.0
- COC(=O)[C@@H]1CC[C@H](COc2onc3c2CCC3)[C@H](N(C)C)C1: 1.8
- COC(=O)[C@@H]1CC[C@@H](COc2onc3c2CCC3)[C@@H](N(C)C)C1: 2.4

**C10H10ClNO2**

- NC(=O)/C=C/OCc1ccc(Cl)cc1: 0.0
- NC(=O)/C=C\OCc1ccc(Cl)cc1: 1.1